# Bond dissociation enthalpy by substituent (computed, isolated molecules, 298.15 K, ±2 kJ/mol)

substituent	molecule	product	bond dissociation enthalpy (kJ/mol)
acetoxy	CC(=O)OCOC(=O)NCC1CC1	CC(=O)O[CH]OC(=O)NCC1CC1 + [H]	424
fluoro	O=C(NCC1CC1)OCF	O=C(NCC1CC1)O[CH]F + [H]	418
bromo	O=C(NCC1CC1)OCBr	O=C(NCC1CC1)O[CH]Br + [H]	417
isopropyl	CC(C)COC(=O)NCC1CC1	CC(C)[CH]OC(=O)NCC1CC1 + [H]	411
aminomethyl	NCCOC(=O)NCC1CC1	NC[CH]OC(=O)NCC1CC1 + [H]	412
hydroxy	O=C(NCC1CC1)OCO	O=C(NCC1CC1)O[CH]O + [H]	410
acetamido	CC(=O)NCOC(=O)NCC1CC1	CC(=O)N[CH]OC(=O)NCC1CC1 + [H]	412
carbamoyl	NC(=O)COC(=O)NCC1CC1	NC(=O)[CH]OC(=O)NCC1CC1 + [H]	388
tert-butyl	CC(C)(C)COC(=O)NCC1CC1	CC(C)(C)[CH]OC(=O)NCC1CC1 + [H]	414
dimethylamino	CN(C)COC(=O)NCC1CC1	CN(C)[CH]OC(=O)NCC1CC1 + [H]	409
ethyl	CCCOC(=O)NCC1CC1	CC[CH]OC(=O)NCC1CC1 + [H]	410
methoxycarbonyl	COC(=O)COC(=O)NCC1CC1	COC(=O)[CH]OC(=O)NCC1CC1 + [H]	386
hydroxymethyl	O=C(NCC1CC1)OCCO	O=C(NCC1CC1)O[CH]CO + [H]	417
mercapto	O=C(NCC1CC1)OCS	O=C(NCC1CC1)O[CH]S + [H]	405
trifluoromethyl	O=C(NCC1CC1)OCC(F)(F)F	O=C(NCC1CC1)O[CH]C(F)(F)F + [H]	415
phenyl	O=C(NCC1CC1)OCc1ccccc1	O=C(NCC1CC1)O[CH]c1ccccc1 + [H]	361
methyl	CCOC(=O)NCC1CC1	C[CH]OC(=O)NCC1CC1 + [H]	408
H	COC(=O)NCC1CC1	[CH2]OC(=O)NCC1CC1 + [H]	414
ethynyl	C#CCOC(=O)NCC1CC1	C#C[CH]OC(=O)NCC1CC1 + [H]	363
amino	NCOC(=O)NCC1CC1	N[CH]OC(=O)NCC1CC1 + [H]	406

substituent	molecule	product	bond dissociation enthalpy (kJ/mol)
amino	CC(C)CC(=O)Nc1cccc(N)c1	CC(C)CC(=O)Nc1cc[c]c(N)c1 + [H]	477
H	CC(C)CC(=O)Nc1ccccc1	CC(C)CC(=O)Nc1cc[c]cc1 + [H]	475
nitro	CC(C)CC(=O)Nc1cccc([N+](=O)[O-])c1	CC(C)CC(=O)Nc1cc[c]c([N+](=O)[O-])c1 + [H]	486
aminomethyl	CC(C)CC(=O)Nc1cccc(CN)c1	CC(C)CC(=O)Nc1cc[c]c(CN)c1 + [H]	474
acetoxy	CC(=O)Oc1cccc(NC(=O)CC(C)C)c1	CC(=O)Oc1[c]ccc(NC(=O)CC(C)C)c1 + [H]	478
fluoro	CC(C)CC(=O)Nc1cccc(F)c1	CC(C)CC(=O)Nc1cc[c]c(F)c1 + [H]	485
methoxy	COc1cccc(NC(=O)CC(C)C)c1	COc1[c]ccc(NC(=O)CC(C)C)c1 + [H]	478
tert-butyl	CC(C)CC(=O)Nc1cccc(C(C)(C)C)c1	CC(C)CC(=O)Nc1cc[c]c(C(C)(C)C)c1 + [H]	469
isopropyl	CC(C)CC(=O)Nc1cccc(C(C)C)c1	CC(C)CC(=O)Nc1cc[c]c(C(C)C)c1 + [H]	473
mercapto	CC(C)CC(=O)Nc1cccc(S)c1	CC(C)CC(=O)Nc1cc[c]c(S)c1 + [H]	477
methoxycarbonyl	COC(=O)c1cccc(NC(=O)CC(C)C)c1	COC(=O)c1[c]ccc(NC(=O)CC(C)C)c1 + [H]	479
chloro	CC(C)CC(=O)Nc1cccc(Cl)c1	CC(C)CC(=O)Nc1cc[c]c(Cl)c1 + [H]	482
hydroxy	CC(C)CC(=O)Nc1cccc(O)c1	CC(C)CC(=O)Nc1cc[c]c(O)c1 + [H]	481
methylthio	CSc1cccc(NC(=O)CC(C)C)c1	CSc1[c]ccc(NC(=O)CC(C)C)c1 + [H]	477
trifluoromethyl	CC(C)CC(=O)Nc1cccc(C(F)(F)F)c1	CC(C)CC(=O)Nc1cc[c]c(C(F)(F)F)c1 + [H]	481
vinyl	C=Cc1cccc(NC(=O)CC(C)C)c1	C=Cc1[c]ccc(NC(=O)CC(C)C)c1 + [H]	473
formyl	CC(C)CC(=O)Nc1cccc(C=O)c1	CC(C)CC(=O)Nc1cc[c]c(C=O)c1 + [H]	478
methyl	Cc1cccc(NC(=O)CC(C)C)c1	Cc1[c]ccc(NC(=O)CC(C)C)c1 + [H]	474
hydroxymethyl	CC(C)CC(=O)Nc1cccc(CO)c1	CC(C)CC(=O)Nc1cc[c]c(CO)c1 + [H]	474
cyano	CC(C)CC(=O)Nc1cccc(C#N)c1	CC(C)CC(=O)Nc1cc[c]c(C#N)c1 + [H]	482

substituent	molecule	product	bond dissociation enthalpy (kJ/mol)
formyl	O=CCSSCc1cccs1	[CH2]C=O + [S]SCc1cccs1	221
4-methoxyphenyl	COc1ccc(CSSCc2cccs2)cc1	[CH2]c1ccc(OC)cc1 + [S]SCc1cccs1	210
H	CSSCc1cccs1	[CH3] + [S]SCc1cccs1	253
trimethylsilyl	C[Si](C)(C)CSSCc1cccs1	[CH2][Si](C)(C)C + [S]SCc1cccs1	254
isopropyl	CC(C)CSSCc1cccs1	[CH2]C(C)C + [S]SCc1cccs1	257
4-nitrophenyl	O=[N+]([O-])c1ccc(CSSCc2cccs2)cc1	[CH2]c1ccc([N+](=O)[O-])cc1 + [S]SCc1cccs1	207
hydroxymethyl	OCCSSCc1cccs1	[CH2]CO + [S]SCc1cccs1	261
dimethylamino	CN(C)CSSCc1cccs1	[CH2]N(C)C + [S]SCc1cccs1	227
phenoxy	c1ccc(OCSSCc2cccs2)cc1	[CH2]Oc1ccccc1 + [S]SCc1cccs1	249